Vibrations (computed, isolated molecules, harmonic)

**CN(C)[C@@H]1CCNC1, C6H14N2**

Frequencies (harmonic, cm-1): 70, 121, 219, 250, 268, 297, 344, 375, 458, 495, 572, 631, 776, 882, 891, 936, 959, 1009, 1017, 1068, 1080, 1102, 1107, 1133, 1152, 1185, 1221, 1235, 1249, 1266, 1301, 1313, 1324, 1350, 1368, 1409, 1442, 1447, 1471, 1491, 1497, 1502, 1509, 1515, 1519, 1532, 2928, 2934, 2940, 2956, 2972, 3073, 3083, 3085, 3095, 3098, 3126, 3132, 3134, 3544
Zero-point energy: 127.9 kcal/mol
Entropy at 298.15 K (vibrations below 60 cm^-1 counted as 60): 371.1 J/(mol K)
Rotational constants (GHz): 3.972, 1.461, 1.149

**NCCS(=O)(=O)O, C2H7NO3S**

Frequencies (harmonic, cm-1): 89, 221, 233, 280, 322, 356, 454, 490, 500, 574, 736, 836, 870, 893, 919, 982, 1014, 1079, 1133, 1212, 1265, 1312, 1361, 1373, 1424, 1447, 1460, 1510, 1658, 3044, 3075, 3124, 3141, 3145, 3512, 3599
Zero-point energy: 69.5 kcal/mol
Entropy at 298.15 K (vibrations below 60 cm^-1 counted as 60): 349.7 J/(mol K)
Rotational constants (GHz): 4.062, 1.752, 1.657

**O=S(=O)(COC(F)(F)F)c1n[nH]c([C@@H](F)CCc2cccnc2)n1, C12H12F4N4O3S**

Frequencies (harmonic, cm-1): 18, 28, 41, 47, 53, 68, 78, 95, 102, 112, 118, 153, 179, 203, 216, 224, 268, 296, 307, 323, 346, 361, 405, 418, 439, 466, 490, 502, 539, 543, 575, 623, 626, 632, 636, 649, 681, 685, 727, 730, 754, 798, 816, 826, 896, 897, 931, 952, 953, 977, 985, 1008, 1009, 1038, 1050, 1063, 1088, 1116, 1116, 1140, 1168, 1188, 1199, 1202, 1218, 1245, 1249, 1255, 1273, 1279, 1303, 1309, 1334, 1346, 1368, 1370, 1376, 1391, 1395, 1418, 1457, 1461, 1473, 1486, 1493, 1497, 1516, 1591, 1619, 1641, 3050, 3055, 3074, 3081, 3097, 3110, 3154, 3154, 3181, 3185, 3212, 3634
Zero-point energy: 160.9 kcal/mol
Entropy at 298.15 K (vibrations below 60 cm^-1 counted as 60): 643.3 J/(mol K)
Rotational constants (GHz): 0.311, 0.190, 0.164

**CS[C@@H]1CCC=C[C@@H]1Br, C7H11BrS**

Frequencies (harmonic, cm-1): 66, 94, 139, 147, 199, 220, 236, 311, 376, 406, 445, 532, 618, 708, 743, 747, 828, 879, 923, 963, 969, 981, 992, 1013, 1048, 1078, 1122, 1163, 1203, 1213, 1254, 1275, 1327, 1353, 1356, 1379, 1389, 1425, 1476, 1481, 1496, 1499, 1695, 2998, 3018, 3036, 3050, 3072, 3101, 3113, 3122, 3143, 3164, 3188
Zero-point energy: 104.0 kcal/mol
Entropy at 298.15 K (vibrations below 60 cm^-1 counted as 60): 415.8 J/(mol K)
Rotational constants (GHz): 1.049, 0.950, 0.600